Heats of reaction (calculated, isolated molecules, 298.15 K, ±0.7 kcal/mol):

reaction	type	heat of reaction (kcal/mol)
C=CC(=O)Cc1ccccc1 + hydrogen chloride, Cl ⇌ O=C(CCCl)Cc1ccccc1	addition of hydrogen chloride to the C=C bond	-14.6
C=CC(=O)Cc1ccccc1 + hydrogen bromide, Br ⇌ CC(Br)C(=O)Cc1ccccc1	addition of hydrogen bromide to the C=C bond	-17.8
C=CC(=O)Cc1cccs1 + nitric acid, O[N+](=O)[O-] ⇌ C=CC(=O)Cc1ccc([N+](=O)[O-])s1 + water, O	nitration of the aromatic ring with nitric acid	-26.5
C=CC(=O)Cc1cccs1 + methylamine, CN ⇌ C=CC(Cc1cccs1)=NC + water, O	imine formation with methylamine	-2.2
C=CC(=O)Cc1ccncc1 + water, O ⇌ O=C(CCO)Cc1ccncc1	addition of water to the C=C bond	-10.6
C=CC(=O)Cc1ccncc1 + methylamine, CN ⇌ C=CC(Cc1ccncc1)=NC + water, O	imine formation with methylamine	-2.0
C=CC=CC(=O)CB(O)O + water, O ⇌ C=CC(O)CC(=O)CB(O)O	addition of water to the C=C bond	-3.7
C=CC=CC(=O)CB(O)O + methane, C ⇌ ethylene, C=C + CC=CC(=O)CB(O)O	exchange of groups with methane	8.3
C=CC=CC(=O)CC + hydrogen cyanide, C#N ⇌ C=CC=CC(O)(C#N)CC	addition of hydrogen cyanide to the carbonyl group	-8.8
C=CC=CC(=O)CC + methane, C ⇌ 1,3-butadiene, C=CC=C + 2-butanone, CCC(C)=O	exchange of groups with methane	5.9
C=CC=CC(=O)CC=C + hydrogen bromide, Br ⇌ C=CCC(=O)C=CCCBr	addition of hydrogen bromide to the C=C bond	-12.5
C=CC=CC(=O)CC=C + water, O ⇌ C=CC=CC(O)(O)CC=C	hydration of the carbonyl group	-4.9